# Calculated electron affinities of radicals (isolated molecules, 298.15 K, machine-learned potential, ±3 kJ/mol)

{"radical": "O=C[C](NC(=O)c1ccccc1)c1ccccc1", "anion": "O=C[C-](NC(=O)c1ccccc1)c1ccccc1", "electron_affinity_kj_per_mol": 218.7}
{"radical": "O=CC([N]C(=O)c1ccccc1)c1ccccc1", "anion": "O=CC([N-]C(=O)c1ccccc1)c1ccccc1", "electron_affinity_kj_per_mol": 342.3}